Electron affinities of radicals, computed (gas phase, 298.15 K, machine-learned potential, ±1.9 kJ/mol):

radical: anion, electron affinity (kJ/mol)
CC1CC[N]CCS1: CC1CC[N-]CCS1, 97.1
N#C[CH]OC(=O)CS: N#C[CH-]OC(=O)CS, 189.3
N#CCOC(=O)[CH]S: N#CCOC(=O)[CH-]S, 212.7
[CH2]C(=O)c1cncs1: [CH2-]C(=O)c1cncs1, 226.5
C#CCC(N)[S]: C#CCC(N)[S-], 230.5
CP(C)(=O)C[S]: CP(C)(=O)C[S-], 257.0
N#CCOC(=O)C[S]: N#CCOC(=O)C[S-], 275.1
O=C(F)[CH]C(F)F: O=C(F)[CH-]C(F)F, 294.9
[C]#CCC(N)S: [C-]#CCC(N)S, 324.0